# Calculated enthalpies of isomers (isolated molecules, 298.15 K)

## C3H5N3O2S (±0.4 kcal/mol)

| isomer | relative enthalpy (kcal/mol) |
| --- | --- |
| NS(=O)(=O)c1cc[nH]n1 | 13.1 |
| NS(=O)(=O)c1c[nH]cn1 | 0.0 |

## C13H17N7O2 (±0.3 kcal/mol)

| isomer | relative enthalpy (kcal/mol) |
| --- | --- |
| CN(c1nccnn1)[C@H](CO)[C@](C)(CC=O)c1cnncn1 | 2.6 |
| CN(c1nccnn1)[C@H](CO)[C@@](C)(CC=O)c1cnncn1 | 0.0 |

## C10H16BNO3 (±0.7 kcal/mol)

| isomer | relative enthalpy (kcal/mol) |
| --- | --- |
| CC(C)OB(O)c1ncccc1CCO | 9.0 |
| CN(C)c1cccc(CCO)c1B(O)O | 11.3 |
| CCOc1cccc([C@H](CN)B(O)O)c1 | 8.8 |
| CC(C)CCOc1ccnc(B(O)O)c1 | 4.7 |
| CCO[C@H]1CCCc2[nH]cc(B(O)O)c21 | 0.0 |

## C9H16FN3O4S (±0.3 kcal/mol)

| isomer | relative enthalpy (kcal/mol) |
| --- | --- |
| NS(=O)(=O)[C@H](O)[C@H]1CCN[C@H]1C(=O)N[C@H]1C[C@@H]1F | 1.9 |
| NS(=O)(=O)[C@H](O)[C@H]1CCN[C@@H]1C(=O)N[C@@H]1C[C@H]1F | 0.0 |
| NS(=O)(=O)[C@H](O)[C@H]1CCN[C@H]1C(=O)N[C@H]1C[C@H]1F | 6.2 |
| NS(=O)(=O)[C@H](O)[C@H]1CCN[C@@H]1C(=O)N[C@H]1C[C@@H]1F | 4.9 |

## C10H10BNO5 (±0.3 kcal/mol)

| isomer | relative enthalpy (kcal/mol) |
| --- | --- |
| O=C1NC(=O)[C@@H](B(O)O)[C@H]1Oc1ccccc1 | 0.6 |
| O=C1NC(=O)[C@H](B(O)O)[C@H]1Oc1ccccc1 | 0.0 |

## C4H5F3S (±0.18 kcal/mol)

| isomer | relative enthalpy (kcal/mol) |
| --- | --- |
| C/C(=C\S)C(F)(F)F | 0.0 |
| C/C(=C/S)C(F)(F)F | 3.0 |